**Bonds broken and formed (calculated, gas phase, 298.15 K, bond dissociation enthalpies in kJ/mol, machine-learned potential, ±3 kJ/mol)**

CC(=O)Cc1c[nH]c2ccccc12 + OO (hydrogen peroxide) → CO (methanol) + O=C(O)Cc1c[nH]c2ccccc12; broken C-C in CC(=O)Cc1c[nH]c2ccccc12 356.9, O-O in OO (hydrogen peroxide) 209.5; formed C-O in CO (methanol) 384.1, C-O in O=C(O)Cc1c[nH]c2ccccc12 455.5; ΔH 566.4 - 839.6 = -273.2 kJ/mol